**Bond dissociation enthalpy by substituent (computed, isolated molecules, 298.15 K, ±0.5 kcal/mol)**

substituent	molecule	product	bond dissociation enthalpy (kcal/mol)
cyclobutyl	CS(=O)(=O)CC(=O)C(=O)CC1CCC1	CS(=O)(=O)CC(=O)C(=O)[CH]C1CCC1 + [H]	89.7
trifluoromethoxy	CS(=O)(=O)CC(=O)C(=O)COC(F)(F)F	CS(=O)(=O)CC(=O)C(=O)[CH]OC(F)(F)F + [H]	88.1
tert-butyl	CC(C)(C)CC(=O)C(=O)CS(C)(=O)=O	CC(C)(C)[CH]C(=O)C(=O)CS(C)(=O)=O + [H]	91.1
allyl	C=CCCC(=O)C(=O)CS(C)(=O)=O	C=CC[CH]C(=O)C(=O)CS(C)(=O)=O + [H]	90.6
methylsulfonyl	CS(=O)(=O)CC(=O)C(=O)CS(C)(=O)=O	CS(=O)(=O)[CH]C(=O)C(=O)CS(C)(=O)=O + [H]	100.3
isopropenyl	C=C(C)CC(=O)C(=O)CS(C)(=O)=O	C=C(C)[CH]C(=O)C(=O)CS(C)(=O)=O + [H]	81.3
H	CC(=O)C(=O)CS(C)(=O)=O	[CH2]C(=O)C(=O)CS(C)(=O)=O + [H]	95.7
carboxymethyl	CS(=O)(=O)CC(=O)C(=O)CCC(=O)O	CS(=O)(=O)CC(=O)C(=O)[CH]CC(=O)O + [H]	92.2

substituent	molecule	product	bond dissociation enthalpy (kcal/mol)
carbamoyl	NC(=O)c1ccc(Br)cn1	NC(=O)c1[c]cc(Br)cn1 + [H]	115.6
acetyl	CC(=O)c1ccc(Br)cn1	CC(=O)c1[c]cc(Br)cn1 + [H]	115.0
chloro	Clc1ccc(Br)cn1	Clc1[c]cc(Br)cn1 + [H]	114.4
methylsulfonyl	CS(=O)(=O)c1ccc(Br)cn1	CS(=O)(=O)c1[c]cc(Br)cn1 + [H]	115.8
methoxycarbonyl	COC(=O)c1ccc(Br)cn1	COC(=O)c1[c]cc(Br)cn1 + [H]	114.8
H	3-bromopyridine, Brc1cccnc1	Brc1c[c]cnc1 + [H]	113.1
ethyl	CCc1ccc(Br)cn1	CCc1[c]cc(Br)cn1 + [H]	112.6
amino	Nc1ccc(Br)cn1	Nc1[c]cc(Br)cn1 + [H]	112.8

substituent	molecule	product	bond dissociation enthalpy (kcal/mol)
methoxycarbonyl	COC(=O)CNC(=O)NCS	COC(=O)CNC([NH])=O + [CH2]S	86.0
tert-butyl	CC(C)(C)CNC(=O)NCS	CC(C)(C)CNC([NH])=O + [CH2]S	85.6
methoxy	COCNC(=O)NCS	COCNC([NH])=O + [CH2]S	87.6
carboxy	O=C(O)CNC(=O)NCS	[NH]C(=O)NCC(=O)O + [CH2]S	86.2
amino	NCNC(=O)NCS	[NH]C(=O)NCN + [CH2]S	85.3
trifluoromethyl	O=C(NCS)NCC(F)(F)F	[NH]C(=O)NCC(F)(F)F + [CH2]S	86.8
hydroxy	O=C(NCO)NCS	[NH]C(=O)NCO + [CH2]S	87.2
phenyl	O=C(NCS)NCc1ccccc1	[NH]C(=O)NCc1ccccc1 + [CH2]S	85.4